## Computed deprotonation enthalpies (gas phase, 298.15 K, ±2 kJ/mol)

### CSCOC(=O)C(C)N

ion formed	atom	deprotonation enthalpy (kJ/mol)
CSCOC(=O)[C-](C)N	C	1528.1
CSCOC(=O)C(C)[NH-]	N	1591.0

### OCc1ccsc1

ion formed	atom	deprotonation enthalpy (kJ/mol)
[O-]Cc1ccsc1	O	1546.5

### CC(=O)C1=NNCC1

ion formed	atom	deprotonation enthalpy (kJ/mol)
CC(=O)C1=N[N-]CC1	N	1458.8
[CH2-]C(=O)C1=NNCC1	C	1528.0

### C#CCC(O)=CC#CC

ion formed	atom	deprotonation enthalpy (kJ/mol)
C#CCC([O-])=CC#CC	O	1449.7
[C-]#CCC(O)=CC#CC	C	1532.5